Heats of reaction (calculated, gas phase, 298.15 K, ±0.7 kcal/mol):

reaction: type; reaction enthalpy (kcal/mol)
C#CNC(F)(C#N)c1nncn1CC(C)=O + nitric acid, O[N+](=O)[O-] = C#CNC(F)(C#N)c1nnc([N+](=O)[O-])n1CC(C)=O + water, O: nitration of the aromatic ring with nitric acid; -19.8
C#CNC(F)(C#N)c1nncn1CC(C)=O + hydrogen, [H][H] = C#CNC(F)(C#N)c1nncn1CC(C)O: hydrogenation of the C=O bond; -14.9
COC(=O)CSCCc1ccccc1 + chlorine, ClCl = COC(=O)CSC(Cl)Cc1ccccc1 + hydrogen chloride, Cl: chlorination of a saturated carbon; -29.7
COC(=O)CSCCc1ccccc1 + methane, C = methyl acetate, COC(C)=O + CSCCc1ccccc1: exchange of groups with methane; 1.6
CNc1[nH]cnc1C + nitric acid, O[N+](=O)[O-] = CNc1[nH]c([N+](=O)[O-])nc1C + water, O: nitration of the aromatic ring with nitric acid; -28.4
CNc1[nH]cnc1C + chlorine, ClCl = CNc1[nH]c(Cl)nc1C + hydrogen chloride, Cl: chlorination of the aromatic ring; -27.9
C=CCSCC(C)=O + water, O = CC(=O)CSCCCO: addition of water to the C=C bond; -8.7
C=CCSCC(C)=O + hydrogen, [H][H] = C=CCSCC(C)O: hydrogenation of the C=O bond; -13.2